**Electron affinities of radicals, computed (isolated molecules, 298.15 K, ±2 kJ/mol)**

radical,anion,electron affinity (kJ/mol)
C1CC2SCSCC2[N]1,C1CC2SCSCC2[N-]1,121